## Calculated conformers (isolated molecules, atoms numbered as in the SMILES, hydrogens last, ±0.4 kJ/mol)

### CC#CC/C(O)=C\C1CC1

conformer: shape | energy above the lowest (kJ/mol)
1: C3-C4-C5-O6 -43°; C4-C5-O6-H16 24°; C5-C7-C8-C9 -62° | 0.0
2: C3-C4-C5-O6 46°; C4-C5-O6-H16 -24°; C5-C7-C8-C9 130° | 0.1
3: C3-C4-C5-O6 43°; C4-C5-O6-H16 -24°; C5-C7-C8-C9 132° | 0.1
4: C3-C4-C5-O6 -46°; C4-C5-O6-H16 24°; C5-C7-C8-C9 -59° | 0.2
5: C3-C4-C5-O6 -73°; C4-C5-O6-H16 177°; C5-C7-C8-C9 -49° | 2.2

### Cc1ccc([C@H]2C(=O)OC[C@H]2P(C)C)cc1

1: C4-C5-C6-C7 156°; C10-C11-P12-C13 38° | 0.0
2: C4-C5-C6-C7 -34°; C10-C11-P12-C13 -165° | 1.1
3: C4-C5-C6-C7 -34°; C10-C11-P12-C13 -164° | 1.1
4: C4-C5-C6-C7 138°; C10-C11-P12-C13 -70° | 2.2
5: C4-C5-C6-C7 -20°; C10-C11-P12-C13 42° | 6.9